# Geometry (computed, gas phase, Å, at the energy minimum)

33
C10H18N3OP
C 1.528 0.582 -2.583
H -0.393 1.424 -1.240
H 1.490 -3.157 -1.798
H 2.409 0.889 -0.676
H -2.583 3.626 1.658
N 0.448 -0.290 0.831
C -1.678 0.976 2.877
H -1.468 3.726 0.294
H -2.631 1.270 3.315
P -1.692 1.447 1.105
H 1.926 -1.372 -0.186
H -1.355 -3.220 -0.959
N 0.417 1.521 -0.634
H -0.634 -0.960 -1.753
H 0.135 -3.001 -2.915
H -0.833 3.593 1.947
C -1.627 3.274 1.271
H -1.359 -2.028 0.344
C 0.967 -0.725 1.978
C 0.830 -2.441 -2.291
N 1.385 -1.106 2.996
C 0.069 -1.629 -1.247
C 1.046 -0.775 -0.430
H 0.746 1.712 1.425
H 1.438 -1.830 -2.957
H 2.475 0.217 -3.012
O 0.625 0.953 -3.291
C 1.438 0.588 -1.079
C -0.724 -2.573 -0.351
H -0.052 -3.209 0.230
H -0.870 1.460 3.427
H -1.579 -0.103 2.979
C 0.104 1.160 0.727
SMILES: CC(C)[C@H]1[C@@H](C=O)N[C@@H](P(C)C)N1C#N

34
C12H13FN6O2
H 0.087 -3.212 0.548
C 0.432 1.830 -0.411
C -1.803 -2.561 1.224
N -3.960 -2.446 1.082
C 2.152 1.016 1.026
H 3.642 1.477 -0.542
H 1.597 -1.015 -1.449
H -0.082 -0.209 2.349
O -2.283 -3.669 1.870
H 0.108 -2.446 2.132
O 0.271 -0.580 -2.939
H 2.336 -0.027 0.771
H 3.122 2.876 0.385
C 0.628 1.264 0.970
F -4.360 -4.402 2.238
C -0.647 2.507 -2.251
N 1.742 2.702 -2.208
H 0.345 2.040 1.690
H -1.308 -0.790 -0.970
C -0.240 0.054 1.302
C -3.603 -3.492 1.718
H 0.599 3.241 -3.842
N -0.345 -1.064 -0.806
H -1.294 0.320 1.175
H -1.572 2.646 -2.793
N 0.098 -1.141 0.517
N -0.736 2.000 -1.017
H 2.558 1.193 2.020
C -0.320 -2.385 1.131
N -2.741 -1.821 0.749
C 2.787 1.929 -0.044
C 0.571 2.844 -2.837
C 1.649 2.184 -0.989
C 0.566 -0.863 -1.800
SMILES: O=CNN(Cc1nnc(F)o1)C[C@H]1CCc2nccnc21